Calculated vibrations (isolated molecules, harmonic)

NCN1CC[C@H](Br)C1, C5H11BrN2:

Frequencies (harmonic, cm-1): 28, 118, 127, 229, 246, 298, 310, 402, 454, 528, 618, 682, 826, 864, 915, 937, 941, 987, 1033, 1071, 1087, 1125, 1163, 1185, 1190, 1226, 1252, 1277, 1287, 1320, 1331, 1360, 1378, 1399, 1427, 1491, 1504, 1509, 1526, 1670, 2930, 2951, 2956, 3079, 3079, 3099, 3106, 3136, 3149, 3515, 3604
Zero-point energy: 104.3 kcal/mol
Entropy at 298.15 K (vibrations below 60 cm^-1 counted as 60): 388.9 J/(mol K)
Rotational constants (GHz): 4.476, 0.568, 0.531

NCN1CC[C@H](C(F)(F)F)C1, C6H11F3N2:

Frequencies (harmonic, cm-1): 38, 76, 118, 123, 212, 243, 260, 305, 314, 393, 404, 478, 521, 586, 595, 663, 671, 778, 847, 876, 919, 942, 965, 993, 1042, 1075, 1094, 1130, 1157, 1166, 1188, 1211, 1226, 1232, 1273, 1292, 1305, 1318, 1335, 1364, 1382, 1400, 1423, 1439, 1500, 1506, 1512, 1530, 1670, 2930, 2948, 2956, 3077, 3086, 3100, 3104, 3112, 3140, 3514, 3602
Zero-point energy: 113.9 kcal/mol
Entropy at 298.15 K (vibrations below 60 cm^-1 counted as 60): 423.4 J/(mol K)
Rotational constants (GHz): 2.650, 0.571, 0.531

NCN1CC[C@H](O)C1, C5H12N2O:

Frequencies (harmonic, cm-1): 115, 151, 168, 213, 265, 367, 403, 416, 588, 625, 698, 739, 829, 853, 877, 882, 917, 935, 988, 997, 1014, 1072, 1106, 1136, 1150, 1220, 1231, 1273, 1282, 1319, 1329, 1336, 1364, 1377, 1397, 1408, 1480, 1496, 1501, 1508, 1526, 1655, 3008, 3032, 3048, 3054, 3079, 3090, 3093, 3109, 3131, 3524, 3572, 3610
Zero-point energy: 113.7 kcal/mol
Entropy at 298.15 K (vibrations below 60 cm^-1 counted as 60): 360.9 J/(mol K)
Rotational constants (GHz): 2.997, 1.907, 1.609

NCN1CC[C@H](S)C1, C5H12N2S:

Frequencies (harmonic, cm-1): 51, 94, 143, 237, 260, 286, 335, 346, 419, 446, 605, 628, 712, 812, 857, 895, 913, 934, 944, 986, 1006, 1085, 1106, 1122, 1164, 1178, 1202, 1242, 1249, 1262, 1303, 1310, 1325, 1347, 1379, 1398, 1427, 1499, 1503, 1506, 1527, 1670, 2694, 2901, 2932, 2953, 3075, 3078, 3092, 3102, 3115, 3131, 3514, 3602
Zero-point energy: 109.9 kcal/mol
Entropy at 298.15 K (vibrations below 60 cm^-1 counted as 60): 386.8 J/(mol K)
Rotational constants (GHz): 2.789, 1.116, 0.903

NCN1CC[C@H]([N+](=O)[O-])C1, C5H11N3O2:

Frequencies (harmonic, cm-1): 33, 38, 122, 132, 246, 254, 309, 312, 389, 398, 475, 586, 677, 683, 742, 815, 855, 895, 917, 940, 982, 994, 1045, 1091, 1102, 1127, 1164, 1190, 1224, 1233, 1272, 1294, 1324, 1326, 1342, 1367, 1385, 1401, 1410, 1432, 1480, 1504, 1509, 1526, 1613, 1670, 2950, 2960, 2962, 3080, 3088, 3108, 3110, 3146, 3162, 3517, 3606
Zero-point energy: 112.2 kcal/mol
Entropy at 298.15 K (vibrations below 60 cm^-1 counted as 60): 407.3 J/(mol K)
Rotational constants (GHz): 3.498, 0.701, 0.669